# Conformers, computed (isolated molecules, atoms numbered as in the SMILES, hydrogens last, machine-learned potential, ±0.4 kJ/mol)

## O=S(=O)(N/C=N/O)c1cnc(COc2cnc(Br)o2)o1

conformer: shape | ΔE (kJ/mol)
1: O1-S2-N4-C5 -172°; S2-N4-C5-N6 -143°; C5-N6-O7-H23 -176°; O1-S2-C8-C9 -1°; N10-C11-C12-O13 -136° | 0.0
2: O1-S2-N4-C5 -175°; S2-N4-C5-N6 133°; C5-N6-O7-H23 -177°; O1-S2-C8-C9 -133°; N10-C11-C12-O13 -93° | 5.7
3: O1-S2-N4-C5 -179°; S2-N4-C5-N6 22°; C5-N6-O7-H23 -170°; O1-S2-C8-C9 31°; N10-C11-C12-O13 74°; hydrogen bond O7-H···N16 1.91 Å | 6.8
4: O1-S2-N4-C5 176°; S2-N4-C5-N6 150°; C5-N6-O7-H23 -179°; O1-S2-C8-C9 -132°; N10-C11-C12-O13 119° | 11.3
5: O1-S2-N4-C5 173°; S2-N4-C5-N6 152°; C5-N6-O7-H23 -180°; O1-S2-C8-C9 1°; N10-C11-C12-O13 110° | 16.2

## O=S(=O)(N/C=N\O)c1cnc(COc2cnc(Br)o2)o1

1: O1-S2-N4-C5 41°; S2-N4-C5-N6 143°; C5-N6-O7-H23 -157°; O1-S2-C8-C9 130°; N10-C11-C12-O13 77°; hydrogen bond O7-H···N16 2.06 Å | 0.0
2: O1-S2-N4-C5 -35°; S2-N4-C5-N6 -160°; C5-N6-O7-H23 -179°; O1-S2-C8-C9 -116°; N10-C11-C12-O13 128° | 15.3
3: O1-S2-N4-C5 162°; S2-N4-C5-N6 168°; C5-N6-O7-H23 -180°; O1-S2-C8-C9 -3°; N10-C11-C12-O13 113° | 18.7
4: O1-S2-N4-C5 31°; S2-N4-C5-N6 165°; C5-N6-O7-H23 178°; O1-S2-C8-C9 132°; N10-C11-C12-O13 -114° | 20.1
5: O1-S2-N4-C5 -32°; S2-N4-C5-N6 -164°; C5-N6-O7-H23 -178°; O1-S2-C8-C9 114°; N10-C11-C12-O13 -121° | 23.4

## C[C@@](CS)(C/C=N/O)c1cnc2ccccc2c1

1: C1-C2-C3-S4 -62°; C2-C3-S4-H24 -68°; C1-C2-C5-C6 67°; C2-C5-C6-N7 116°; C6-N7-O8-H28 179° | 0.0
2: C1-C2-C3-S4 176°; C2-C3-S4-H24 62°; C1-C2-C5-C6 -66°; C2-C5-C6-N7 107°; C6-N7-O8-H28 -179° | 0.4
3: C1-C2-C3-S4 177°; C2-C3-S4-H24 67°; C1-C2-C5-C6 58°; C2-C5-C6-N7 121°; C6-N7-O8-H28 179° | 1.2
4: C1-C2-C3-S4 -65°; C2-C3-S4-H24 -66°; C1-C2-C5-C6 -62°; C2-C5-C6-N7 110°; C6-N7-O8-H28 -179° | 2.1
5: C1-C2-C3-S4 62°; C2-C3-S4-H24 78°; C1-C2-C5-C6 -178°; C2-C5-C6-N7 111°; C6-N7-O8-H28 -179° | 2.5

## C[C@@](CS)(C/C=N\O)c1cnc2ccccc2c1

1: C1-C2-C3-S4 -63°; C2-C3-S4-H24 -66°; C1-C2-C5-C6 64°; C2-C5-C6-N7 -104°; C6-N7-O8-H28 -178° | 0.0
2: C1-C2-C3-S4 177°; C2-C3-S4-H24 63°; C1-C2-C5-C6 -64°; C2-C5-C6-N7 101°; C6-N7-O8-H28 177° | 2.2
3: C1-C2-C3-S4 178°; C2-C3-S4-H24 66°; C1-C2-C5-C6 61°; C2-C5-C6-N7 131°; C6-N7-O8-H28 179° | 2.7
4: C1-C2-C3-S4 61°; C2-C3-S4-H24 -74°; C1-C2-C5-C6 66°; C2-C5-C6-N7 -103°; C6-N7-O8-H28 -177° | 4.9
5: C1-C2-C3-S4 -63°; C2-C3-S4-H24 -69°; C1-C2-C5-C6 67°; C2-C5-C6-N7 179°; C6-N7-O8-H28 -180° | 5.3

## CNCOc1cnc(OC(F)(F)F)c(C(=O)OC2(C(N)=O)CC2)n1

1: C1-N2-C3-O4 56°; N2-C3-O4-C5 67°; C3-O4-C5-C6 -177°; N7-C8-O9-C10 -18°; C8-O9-C10-F11 -171° | 0.0
2: C1-N2-C3-O4 56°; N2-C3-O4-C5 69°; C3-O4-C5-C6 -180°; N7-C8-O9-C10 -63°; C8-O9-C10-F11 80°; hydrogen bond N20-H···O16 2.25 Å | 6.2
3: C1-N2-C3-O4 93°; N2-C3-O4-C5 72°; C3-O4-C5-C6 -172°; N7-C8-O9-C10 31°; C8-O9-C10-F11 165° | 10.5
4: C1-N2-C3-O4 62°; N2-C3-O4-C5 -179°; C3-O4-C5-C6 179°; N7-C8-O9-C10 79°; C8-O9-C10-F11 46° | 14.4
5: C1-N2-C3-O4 92°; N2-C3-O4-C5 73°; C3-O4-C5-C6 -173°; N7-C8-O9-C10 -93°; C8-O9-C10-F11 62° | 16.6

## C#CC/C=C\C=N/c1ccccc1

1: C2-C3-C4-C5 128°; C4-C5-C6-N7 172°; C6-N7-C8-C9 122° | 0.0
2: C2-C3-C4-C5 -125°; C4-C5-C6-N7 177°; C6-N7-C8-C9 119° | 0.2
3: C2-C3-C4-C5 123°; C4-C5-C6-N7 180°; C6-N7-C8-C9 103° | 0.5
4: C2-C3-C4-C5 126°; C4-C5-C6-N7 179°; C6-N7-C8-C9 87° | 0.6
5: C2-C3-C4-C5 123°; C4-C5-C6-N7 -59°; C6-N7-C8-C9 -54° | 10.8